**Calculated bond strengths (gas phase, 298.15 K, machine-learned potential, ±0.5 kcal/mol)**

**CN(C)c1csc(O)n1**

| bond | radicals formed | bond dissociation enthalpy (kcal/mol) |
| --- | --- | --- |
| C-O | CN(C)c1cs[c]n1 + [OH] | 113.0 |
| C-H | CN(C)c1[c]sc(O)n1 + [H] | 109.2 |
| C-N | C[N]C + Oc1n[c]cs1 | 100.2 |
| C-H | [CH2]N(C)c1csc(O)n1 + [H] | 91.8 |
| O-H | CN(C)c1csc([O])n1 + [H] | 70.6 |
| C-N | [CH3] + C[N]c1csc(O)n1 | 67.8 |

**[SiH3]c1cc[nH]n1**

| bond | radicals formed | bond dissociation enthalpy (kcal/mol) |
| --- | --- | --- |
| C-H | [SiH3]c1[c]c[nH]n1 + [H] | 120.3 |
| C-H | [SiH3]c1c[c][nH]n1 + [H] | 119.6 |
| N-H | [SiH3]C1=N[N]C=C1 + [H] | 108.4 |
| C-Si | [SiH3] + [c]1cc[nH]n1 | 103.6 |
| Si-H | [SiH2]c1cc[nH]n1 + [H] | 90.9 |

**C=CCNC(=O)C(C)N**

| bond | radicals formed | bond dissociation enthalpy (kcal/mol) |
| --- | --- | --- |
| C-H | [CH]=CCNC(=O)C(C)N + [H] | 111.5 |
| N-H | C=CC[N]C(=O)C(C)N + [H] | 109.7 |
| C-H | C=[C]CNC(=O)C(C)N + [H] | 108.9 |
| C-H | [CH2]C(N)C(=O)NCC=C + [H] | 102.2 |
| N-H | C=CCNC(=O)C(C)[NH] + [H] | 100.5 |
| C-N | C=CC[NH] + CC(N)[C]=O | 98.2 |
| C-C | [CH]=C + [CH2]NC(=O)C(C)N | 93.2 |
| C-H | C=CCNC(=O)[C](C)N + [H] | 83.1 |
| C-N | [CH2]C=C + CC(N)C([NH])=O | 83.0 |
| C-C | C=CCN[C]=O + C[CH]N | 82.7 |
| C-N | C=CCNC(=O)[CH]C + [NH2] | 82.5 |
| C-H | C=C[CH]NC(=O)C(C)N + [H] | 78.7 |
| C-C | C=CCNC(=O)[CH]N + [CH3] | 78.5 |

**N#Cc1csc(Cl)n1**

| bond | radicals formed | bond dissociation enthalpy (kcal/mol) |
| --- | --- | --- |
| C-C | [C]#N + Clc1n[c]cs1 | 132.2 |
| C-H | N#Cc1[c]sc(Cl)n1 + [H] | 119.9 |
| C-Cl | N#Cc1cs[c]n1 + [Cl] | 93.2 |

**O=CC[SiH3]**

| bond | radicals formed | bond dissociation enthalpy (kcal/mol) |
| --- | --- | --- |
| C-H | O=C[CH][SiH3] + [H] | 93.5 |
| Si-H | O=CC[SiH2] + [H] | 92.0 |
| C-H | O=[C]C[SiH3] + [H] | 88.8 |
| C-C | [CH]=O + [CH2][SiH3] | 82.4 |
| C-Si | [CH2]C=O + [SiH3] | 80.6 |

**CSc1nc(C)no1**

| bond | radicals formed | bond dissociation enthalpy (kcal/mol) |
| --- | --- | --- |
| C-C | CSc1n[c]no1 + [CH3] | 112.3 |
| C-H | [CH2]Sc1nc(C)no1 + [H] | 95.7 |
| C-S | C[S] + Cc1n[c]on1 | 93.7 |
| C-H | [CH2]c1noc(SC)n1 + [H] | 93.3 |
| C-S | [CH3] + Cc1noc([S])n1 | 73.8 |

**CCC1CCC(OC)C1**

| bond | radicals formed | bond dissociation enthalpy (kcal/mol) |
| --- | --- | --- |
| C-H | [CH2]CC1CCC(OC)C1 + [H] | 101.2 |
| C-H | C[CH]C1CCC(OC)C1 + [H] | 98.6 |
| C-H | CCC1C[CH]C(OC)C1 + [H] | 97.6 |
| C-H | CCC1[CH]C(OC)CC1 + [H] | 97.5 |
| C-H | CCC1[CH]CC(OC)C1 + [H] | 97.0 |
| C-H | CC[C]1CCC(OC)C1 + [H] | 95.4 |
| C-H | [CH2]OC1CCC(CC)C1 + [H] | 95.2 |
| C-H | CCC1CC[C](OC)C1 + [H] | 94.0 |
| C-C | [CH3] + [CH2]C1CCC(OC)C1 | 89.1 |
| C-C | [CH2]C + COC1C[CH]CC1 | 85.8 |
| C-O | CCC1C[CH]CC1 + C[O] | 84.0 |
| C-O | CCC1CCC([O])C1 + [CH3] | 82.5 |

**C=CCC(C)(C)C(=O)O**

| bond | radicals formed | bond dissociation enthalpy (kcal/mol) |
| --- | --- | --- |
| C-H | [CH]=CCC(C)(C)C(=O)O + [H] | 111.0 |
| O-H | C=CCC(C)(C)C([O])=O + [H] | 108.6 |
| C-O | C=CCC(C)(C)[C]=O + [OH] | 108.4 |
| C-H | C=[C]CC(C)(C)C(=O)O + [H] | 107.8 |
| C-H | [CH2]C(C)(CC=C)C(=O)O + [H] | 102.4 |
| C-C | [CH]=C + [CH2]C(C)(C)C(=O)O | 101.0 |
| C-C | C=CC[C](C)C + O=[C]O | 89.8 |
| C-H | C=C[CH]C(C)(C)C(=O)O + [H] | 87.3 |
| C-C | C=CC[C](C)C(=O)O + [CH3] | 80.1 |
| C-C | [CH2]C=C + C[C](C)C(=O)O | 64.7 |